## Bond dissociation enthalpies, calculated (gas phase, 298.15 K, ±2 kJ/mol)

### O=C(NCCO)c1cccc(Br)c1

| bond | radicals formed | bond dissociation enthalpy (kJ/mol) |
| --- | --- | --- |
| C-Br | O=C(NCCO)c1c[c]ccc1 + [Br] | 342 |
| C-C | [CH2]NC(=O)c1cccc(Br)c1 + [CH2]O | 342 |
| C-H | O=C(NC[CH]O)c1cccc(Br)c1 + [H] | 388 |
| C-H | O=C(N[CH]CO)c1cccc(Br)c1 + [H] | 389 |
| C-O | [CH2]CNC(=O)c1cccc(Br)c1 + [OH] | 404 |
| C-N | O=[C]c1cccc(Br)c1 + [NH]CCO | 404 |
| C-N | [NH]C(=O)c1cccc(Br)c1 + [CH2]CO | 405 |
| C-C | O=[C]NCCO + Brc1c[c]ccc1 | 424 |
| O-H | [O]CCNC(=O)c1cccc(Br)c1 + [H] | 442 |
| N-H | O=C([N]CCO)c1cccc(Br)c1 + [H] | 443 |
| C-H | O=C(NCCO)c1[c]c(Br)ccc1 + [H] | 468 |
| C-H | O=C(NCCO)c1[c]ccc(Br)c1 + [H] | 469 |
| C-H | O=C(NCCO)c1c[c]cc(Br)c1 + [H] | 473 |
| C-H | O=C(NCCO)c1cc[c]c(Br)c1 + [H] | 478 |

### O=C(NCCO)c1cccc(C(F)(F)F)c1

| bond | radicals formed | bond dissociation enthalpy (kJ/mol) |
| --- | --- | --- |
| C-C | [CH2]NC(=O)c1cccc(C(F)(F)F)c1 + [CH2]O | 342 |
| C-H | O=C(NC[CH]O)c1cccc(C(F)(F)F)c1 + [H] | 387 |
| C-H | O=C(N[CH]CO)c1cccc(C(F)(F)F)c1 + [H] | 392 |
| C-O | [CH2]CNC(=O)c1cccc(C(F)(F)F)c1 + [OH] | 404 |
| C-N | [NH]C(=O)c1cccc(C(F)(F)F)c1 + [CH2]CO | 406 |
| C-N | O=[C]c1cccc(C(F)(F)F)c1 + [NH]CCO | 406 |
| C-C | O=[C]NCCO + FC(F)(F)c1c[c]ccc1 | 426 |
| O-H | [O]CCNC(=O)c1cccc(C(F)(F)F)c1 + [H] | 442 |
| N-H | O=C([N]CCO)c1cccc(C(F)(F)F)c1 + [H] | 444 |
| C-C | O=C(NCCO)c1c[c]ccc1 + F[C](F)F | 461 |
| C-H | O=C(NCCO)c1[c]c(C(F)(F)F)ccc1 + [H] | 469 |
| C-H | O=C(NCCO)c1[c]ccc(C(F)(F)F)c1 + [H] | 471 |
| C-H | O=C(NCCO)c1c[c]cc(C(F)(F)F)c1 + [H] | 475 |
| C-H | O=C(NCCO)c1cc[c]c(C(F)(F)F)c1 + [H] | 479 |
| C-F | O=C(NCCO)c1cccc([C](F)F)c1 + [F] | 498 |

### O=C(NCCO)c1cccc(CO)c1

| bond | radicals formed | bond dissociation enthalpy (kJ/mol) |
| --- | --- | --- |
| C-O | [CH2]c1cccc(C(=O)NCCO)c1 + [OH] | 341 |
| C-C | [CH2]NC(=O)c1cccc(CO)c1 + [CH2]O | 342 |
| C-H | O=C(NCCO)c1cccc([CH]O)c1 + [H] | 349 |
| C-H | O=C(NC[CH]O)c1cccc(CO)c1 + [H] | 386 |
| C-H | O=C(N[CH]CO)c1cccc(CO)c1 + [H] | 391 |
| C-N | O=[C]c1cccc(CO)c1 + [NH]CCO | 404 |
| C-N | [NH]C(=O)c1cccc(CO)c1 + [CH2]CO | 405 |
| C-O | [CH2]CNC(=O)c1cccc(CO)c1 + [OH] | 405 |
| C-C | O=C(NCCO)c1c[c]ccc1 + [CH2]O | 416 |
| C-C | O=[C]NCCO + OCc1c[c]ccc1 | 427 |
| O-H | [O]Cc1cccc(C(=O)NCCO)c1 + [H] | 439 |
| N-H | O=C([N]CCO)c1cccc(CO)c1 + [H] | 443 |
| O-H | [O]CCNC(=O)c1cccc(CO)c1 + [H] | 446 |
| C-H | O=C(NCCO)c1[c]ccc(CO)c1 + [H] | 464 |
| C-H | O=C(NCCO)c1[c]c(CO)ccc1 + [H] | 465 |
| C-H | O=C(NCCO)c1c[c]cc(CO)c1 + [H] | 472 |
| C-H | O=C(NCCO)c1cc[c]c(CO)c1 + [H] | 473 |